Calculated conformers (gas phase, atoms numbered as in the SMILES, hydrogens last, ±0.1 kcal/mol)

C=C[C@@H](CC)S/C=C\OC(F)(F)F

conformer: shape | relative energy (kcal/mol)
- 1: C1-C2-C3-C4 123°; C2-C3-C4-C5 -173°; C2-C3-S6-C7 62°; C3-S6-C7-C8 -178°; C7-C8-O9-C10 169° | 0.00
- 2: C1-C2-C3-C4 -10°; C2-C3-C4-C5 -171°; C2-C3-S6-C7 -62°; C3-S6-C7-C8 -164°; C7-C8-O9-C10 -167° | 0.07
- 3: C1-C2-C3-C4 126°; C2-C3-C4-C5 -67°; C2-C3-S6-C7 55°; C3-S6-C7-C8 45°; C7-C8-O9-C10 179° | 0.15
- 4: C1-C2-C3-C4 -15°; C2-C3-C4-C5 -69°; C2-C3-S6-C7 -63°; C3-S6-C7-C8 -159°; C7-C8-O9-C10 165° | 0.69
- 5: C1-C2-C3-C4 122°; C2-C3-C4-C5 -68°; C2-C3-S6-C7 170°; C3-S6-C7-C8 173°; C7-C8-O9-C10 159° | 1.38

C=C[C@@H](CC)S/C=C/Oc1ccccc1

- 1: C1-C2-C3-C4 133°; C2-C3-C4-C5 -64°; C2-C3-S6-C7 69°; C3-S6-C7-C8 -105°; C7-C8-O9-C10 -151° | 0.00
- 2: C1-C2-C3-C4 128°; C2-C3-C4-C5 -174°; C2-C3-S6-C7 61°; C3-S6-C7-C8 125°; C7-C8-O9-C10 150° | 0.74
- 3: C1-C2-C3-C4 126°; C2-C3-C4-C5 60°; C2-C3-S6-C7 64°; C3-S6-C7-C8 113°; C7-C8-O9-C10 -158° | 1.78
- 4: C1-C2-C3-C4 121°; C2-C3-C4-C5 -63°; C2-C3-S6-C7 -61°; C3-S6-C7-C8 -105°; C7-C8-O9-C10 159° | 2.17

C=C[C@@H](CC)S/C=C/[S@](C)=O

- 1: C1-C2-C3-C4 127°; C2-C3-C4-C5 -65°; C2-C3-S6-C7 62°; C3-S6-C7-C8 179°; C7-C8-S9-C10 118° | 0.00
- 2: C1-C2-C3-C4 126°; C2-C3-C4-C5 -175°; C2-C3-S6-C7 62°; C3-S6-C7-C8 -179°; C7-C8-S9-C10 118° | 0.44
- 3: C1-C2-C3-C4 123°; C2-C3-C4-C5 60°; C2-C3-S6-C7 66°; C3-S6-C7-C8 -171°; C7-C8-S9-C10 117° | 1.15
- 4: C1-C2-C3-C4 119°; C2-C3-C4-C5 -173°; C2-C3-S6-C7 -66°; C3-S6-C7-C8 -171°; C7-C8-S9-C10 115° | 1.63